**Calculated proton affinities (gas phase, 298.15 K, machine-learned potential, ±0.019 eV)**

C=C(CC(=O)O)C1CO1

{"ion_formed": "C=C(CC(=O)O)C1C[OH+]1", "atom": "O", "proton_affinity_ev": 9.139}
{"ion_formed": "C=C(CC(O)=[OH+])C1CO1", "atom": "O", "proton_affinity_ev": 9.087}

C=C(CN)C1CO1

{"ion_formed": "C=C(C[NH3+])C1CO1", "atom": "N", "proton_affinity_ev": 9.833}

C=C(CO)C1CO1

{"ion_formed": "C=C(CO)C1C[OH+]1", "atom": "O", "proton_affinity_ev": 8.882}

C=C(F)C1CO1

{"ion_formed": "C=C(F)C1C[OH+]1", "atom": "O", "proton_affinity_ev": 8.112}

C=C(N)C1CO1

{"ion_formed": "C=C([NH3+])C1CO1", "atom": "N", "proton_affinity_ev": 9.022}

C=C(O)C1CO1

{"ion_formed": "C=C(O)C1C[OH+]1", "atom": "O", "proton_affinity_ev": 8.360}

C=C(S)C1CO1

{"ion_formed": "C=C(S)C1C[OH+]1", "atom": "O", "proton_affinity_ev": 8.386}
{"ion_formed": "C=C([SH2+])C1CO1", "atom": "S", "proton_affinity_ev": 8.116}

C=C(SC)C1CO1

{"ion_formed": "C=C([SH+]C)C1CO1", "atom": "S", "proton_affinity_ev": 8.690}
{"ion_formed": "C=C(SC)C1C[OH+]1", "atom": "O", "proton_affinity_ev": 8.594}

C=C([SiH3])C1CO1

{"ion_formed": "C=C([SiH3])C1C[OH+]1", "atom": "O", "proton_affinity_ev": 8.298}

C#CC(=O)C1CO1

{"ion_formed": "C#CC(=[OH+])C1CO1", "atom": "O", "proton_affinity_ev": 8.366}
{"ion_formed": "C#CC(=O)C1C[OH+]1", "atom": "O", "proton_affinity_ev": 8.127}

C=CC(=O)C1CO1

{"ion_formed": "C=CC(=[OH+])C1CO1", "atom": "O", "proton_affinity_ev": 8.701}
{"ion_formed": "C=CC(=O)C1C[OH+]1", "atom": "O", "proton_affinity_ev": 8.375}

C=CCC(=O)C1CO1

{"ion_formed": "C=CCC(=[OH+])C1CO1", "atom": "O", "proton_affinity_ev": 8.624}
{"ion_formed": "C=CCC(=O)C1C[OH+]1", "atom": "O", "proton_affinity_ev": 8.371}